# Computed enthalpies of isomers (isolated molecules, 298.15 K)

## C12H11F3OS (±1.1 kJ/mol)

isomer	ΔH relative to the lowest isomer listed (kJ/mol)
C[S@@](=O)/C=C\C=C/c1ccc(C(F)(F)F)cc1	21.6
C[S@@](=O)/C=C/C=C\c1ccc(C(F)(F)F)cc1	10.0
C[S@@](=O)/C=C\C=C\c1ccc(C(F)(F)F)cc1	7.3
C[S@@](=O)/C=C/C=C/c1ccc(C(F)(F)F)cc1	0.0

## C4H8BrN (±0.7 kJ/mol)

isomer	ΔH relative to the lowest isomer listed (kJ/mol)
NCC/C=C/Br	1.8
NCC/C=C\Br	0.0

## C7H11NO (±0.8 kJ/mol)

isomer	ΔH relative to the lowest isomer listed (kJ/mol)
NC[C@@H]1C=C([C@@H]2CO2)C1	0.5
NC[C@@H]1C=C([C@H]2CO2)C1	0.0

## C4HN5O4 (±2 kJ/mol)

isomer	ΔH relative to the lowest isomer listed (kJ/mol)
O=Cc1nonc1Oc1nnno1	150.4
O=C(Oc1nnon1)c1nnco1	0.0

## C17H19N3O3S (±1.4 kJ/mol)

isomer	ΔH relative to the lowest isomer listed (kJ/mol)
O=C(O[C@@]1(Oc2ccsc2)CC[C@@H]2CCCC[C@H]21)c1ccnnn1	9.6
O=C(O[C@@]1(Oc2ccsc2)CC[C@@H]2CCCC[C@@H]21)c1ccnnn1	7.4
O=C(O[C@@]1(Oc2ccsc2)CC[C@H]2CCCC[C@@H]21)c1ccnnn1	5.6
O=C(O[C@@]1(Oc2ccsc2)CC[C@H]2CCCC[C@H]21)c1ccnnn1	0.0

## C15H26N2O4S (±1.3 kJ/mol)

isomer	ΔH relative to the lowest isomer listed (kJ/mol)
CC(C)(C)NC1(CN[C@@H]2C[C@H](C(=O)CC(=O)O)SCO2)CC1	14.0
CC(C)(C)NC1(CN[C@@H]2C[C@@H](C(=O)CC(=O)O)SCO2)CC1	0.0